**Geometry and vibrations of COc1c[nH]c(O)n1, C4H6N2O2, calculated (isolated molecules, Å, at the energy minimum)**

Vibrational wavenumbers, cm⁻¹: 42, 178, 218, 247, 318, 370, 414, 462, 534, 614, 627, 690, 729, 767, 995, 1035, 1094, 1101, 1186, 1201, 1215, 1285, 1338, 1403, 1482, 1497, 1514, 1587, 1629, 1654, 3046, 3120, 3162, 3309, 3694, 3831
Zero-point energy: 68.0 kcal/mol
Entropy at 298.15 K (vibrations below 60 cm^-1 counted as 60): 357.9 J/(mol K)
Rotational constants (GHz): 4.879, 1.530, 1.173

14
COc1c[nH]c(O)n1 C4H6N2O2
H 0.49 2.35 1.01
H 2.56 -0.90 -1.42
C 0.92 -1.18 -0.60
H -0.04 -3.02 -0.30
H -1.09 3.15 0.91
C -1.04 -1.23 0.40
H -1.93 -1.64 0.82
O -1.18 1.15 0.72
N -0.04 -2.02 -0.20
H -0.30 2.53 -0.56
C -0.47 2.36 0.50
N 0.67 0.07 -0.34
O 2.01 -1.66 -1.22
C -0.56 0.04 0.29